Conformers (computed, gas phase, atoms numbered as in the SMILES, hydrogens last, ±0.1 kcal/mol):

OCc1cc(O)n[nH]1:

conformer  shape                                                   energy above the lowest (kcal/mol)
1          H9-O1-C2-C3 -64°; O1-C2-C3-C4 143°; C4-C5-O6-H13 -179°  0.00
2          H9-O1-C2-C3 179°; O1-C2-C3-C4 180°; C4-C5-O6-H13 -179°  0.60
3          H9-O1-C2-C3 48°; O1-C2-C3-C4 43°; C4-C5-O6-H13 -180°    1.57
4          H9-O1-C2-C3 -64°; O1-C2-C3-C4 143°; C4-C5-O6-H13 0°     3.35
5          H9-O1-C2-C3 -177°; O1-C2-C3-C4 -179°; C4-C5-O6-H13 2°   4.00

O=C(Nc1ccccc1)[C@@H]1CCCCS1:

conformer  shape                                                                         energy above the lowest (kcal/mol)
1          O1-C2-N3-C4 -2°; C2-N3-C4-C5 180°; O1-C2-C10-C11 -32°; C2 on C10 axial        0.00
2          O1-C2-N3-C4 1°; C2-N3-C4-C5 178°; O1-C2-C10-C11 -32°; C2 on C10 axial         0.00
3          O1-C2-N3-C4 2°; C2-N3-C4-C5 173°; O1-C2-C10-C11 -14°; C2 on C10 equatorial    2.08
4          O1-C2-N3-C4 -1°; C2-N3-C4-C5 -178°; O1-C2-C10-C11 -90°; C2 on C10 equatorial  2.13

Nc1nnc(CC(=O)[C@@H]2C[C@@H]3NCC[C@@H]3C[C@@H](OC(F)(F)F)O2)[nH]1:

conformer  shape                                                                                                                              energy above the lowest (kcal/mol)
1          H25-N1-C2-N3 -129°; N4-C5-C6-C7 161°; C5-C6-C7-O8 11°; C6-C7-C9-C10 128°; C16-C17-O18-C19 -169°; hydrogen bond N24-H···O8 2.13 Å   0.00
2          H25-N1-C2-N3 -5°; N4-C5-C6-C7 -162°; C5-C6-C7-O8 -10°; C6-C7-C9-C10 138°; C16-C17-O18-C19 -156°; hydrogen bond N24-H···O8 2.10 Å   0.06
3          H25-N1-C2-N3 -7°; N4-C5-C6-C7 125°; C5-C6-C7-O8 62°; C6-C7-C9-C10 78°; C16-C17-O18-C19 -167°                                       0.80
4          H25-N1-C2-N3 130°; N4-C5-C6-C7 116°; C5-C6-C7-O8 87°; C6-C7-C9-C10 92°; C16-C17-O18-C19 -178°                                      2.02
5          H25-N1-C2-N3 130°; N4-C5-C6-C7 -138°; C5-C6-C7-O8 -42°; C6-C7-C9-C10 -76°; C16-C17-O18-C19 -150°; hydrogen bond N24-H···O8 2.29 Å  3.95

CC1(C)CCc2cscc2OC1:

conformer  shape                    energy above the lowest (kcal/mol)
1          differs in other angles  0.00
2          differs in other angles  0.87

CCc1cc(CO)cc(C(C)=O)c1:

conformer  shape                                                                      energy above the lowest (kcal/mol)
1          C1-C2-C3-C4 86°; C4-C5-C6-O7 -134°; C5-C6-O7-H22 57°; C8-C9-C10-C11 -2°    0.00
2          C1-C2-C3-C4 90°; C4-C5-C6-O7 47°; C5-C6-O7-H22 59°; C8-C9-C10-C11 -179°    0.01
3          C1-C2-C3-C4 -98°; C4-C5-C6-O7 51°; C5-C6-O7-H22 59°; C8-C9-C10-C11 -178°   0.02
4          C1-C2-C3-C4 -178°; C4-C5-C6-O7 -133°; C5-C6-O7-H22 57°; C8-C9-C10-C11 -1°  0.61
5          C1-C2-C3-C4 89°; C4-C5-C6-O7 159°; C5-C6-O7-H22 175°; C8-C9-C10-C11 1°     0.71

C1CC[C@@H]2COO[C@@]23CCC[C@@H]3C1:

conformer  shape                    energy above the lowest (kcal/mol)
1          differs in other angles  0.00
2          differs in other angles  0.26
3          differs in other angles  2.99